## Geometry of Cc1nnc(C(F)(F)[C@@H](C)[C@H]2Cc3ccnnc3C2)cc1O, C15H16F2N4O, computed (isolated molecules, Å, at the energy minimum)

38
Cc1nnc(C(F)(F)[C@@H](C)[C@H]2Cc3ccnnc3C2)cc1O
C -3.695 -0.662 -3.402
C -2.600 0.064 -2.693
N -1.555 -0.643 -2.279
N -0.543 -0.056 -1.639
C -0.588 1.248 -1.414
C 0.604 1.813 -0.669
F 1.741 1.444 -1.315
F 0.556 3.179 -0.772
C 0.701 1.458 0.812
C -0.507 2.020 1.557
C 0.865 -0.035 1.089
C 2.069 -0.728 0.411
C 2.341 -1.884 1.324
C 3.026 -3.061 1.160
C 3.060 -3.906 2.275
N 2.489 -3.640 3.445
N 1.819 -2.488 3.605
C 1.757 -1.660 2.577
C 1.042 -0.340 2.593
C -1.645 2.067 -1.807
C -2.679 1.451 -2.471
O -3.778 2.088 -2.931
H -4.641 -0.536 -2.877
H -3.443 -1.716 -3.456
H -3.830 -0.266 -4.408
H 1.606 1.975 1.150
H -0.654 3.076 1.341
H -0.367 1.914 2.630
H -1.415 1.479 1.284
H -0.034 -0.555 0.750
H 1.851 -1.020 -0.613
H 2.937 -0.063 0.392
H 3.508 -3.342 0.234
H 3.571 -4.858 2.233
H 1.675 0.416 3.070
H 0.106 -0.387 3.145
H -1.636 3.128 -1.605
H -3.715 3.025 -2.725

Rotational constants (GHz): 0.529, 0.152, 0.136